**Geometry, calculated (gas phase, Å, at the energy minimum)**

26
C12H11F3
H -3.8138 -0.4920 1.7863
H 2.0321 1.4997 1.3811
C 2.1997 0.1119 -2.3595
H 0.6239 -2.2711 -2.7740
F 2.7173 -0.0827 -1.1380
F 2.8456 -0.7125 -3.1936
H 0.2557 0.6100 -1.7156
C -0.6292 0.6934 1.7453
C -0.9355 -1.0464 0.0715
C -2.2690 -1.1872 0.4754
C 1.4757 1.9835 2.1718
C 0.3194 -1.5167 -2.0601
C -0.1265 -0.1207 0.7250
H -0.2956 2.2159 3.2457
C 0.7102 -0.1096 -2.3925
H -2.3689 1.1723 2.9023
C -0.4167 -1.9021 -1.0111
F 2.5099 1.3626 -2.7204
H 0.9169 -0.0567 0.4534
H -2.8993 -1.9178 -0.0139
H 1.9956 2.7340 2.7480
C -1.9677 0.5504 2.1129
C -2.7813 -0.3869 1.4849
H -0.6961 -2.9483 -0.9574
H 0.3961 0.1322 -3.4088
C 0.2013 1.6849 2.4415
SMILES: C=Cc1cccc(/C=C\CC(F)(F)F)c1

29
C13H16
C 2.8069 -1.7252 -0.2423
C 1.4753 -1.5469 -0.6203
H -0.4319 -2.3927 -3.3974
C 2.4360 -0.4525 1.7671
H -0.4126 -0.7174 -0.0281
H -0.9192 -1.2482 -2.0374
C 0.2249 0.5395 2.2940
H -1.1244 2.9382 0.5044
H -0.2902 1.5473 -0.1637
H 0.3938 0.3949 3.3553
H -2.7732 2.7811 -1.4496
C 3.2823 -1.1839 0.9473
H -1.2644 1.9135 2.7253
C -1.0703 1.8464 0.5374
C -0.7105 1.4279 1.9287
H -3.2008 1.6307 0.7552
H 2.8065 -0.0306 2.6920
C -2.7465 1.6956 -1.3515
H -3.7139 1.3060 -1.6651
H 1.7059 -2.7959 -2.3740
C 0.6332 -0.8160 0.2225
H 4.3142 -1.3334 1.2324
C -0.1795 -1.9118 -2.4643
C -2.4172 1.2870 0.0764
C 1.0989 -0.2446 1.4048
H -2.4034 0.1976 0.1587
C 1.0030 -2.1332 -1.8816
H -1.9919 1.3210 -2.0446
H 3.4691 -2.2943 -0.8815
SMILES: C=Cc1cccc(/C=C\CCC)c1

28
C12H15N
H -1.3926 0.2435 3.8926
C 2.3786 -0.6423 2.3338
H 0.6448 -0.4195 -2.4463
H 2.1077 -1.1053 -1.0093
C -0.5732 -0.5428 -0.7411
C -0.5226 0.1745 4.5300
C 0.6927 -0.1128 4.0546
C 0.4659 -0.6017 0.2952
H -1.1765 2.0360 -1.9886
C -1.4660 -0.3552 -3.0735
C -0.3700 -0.4600 -2.0611
H -2.2503 1.0299 -4.5135
C 2.7528 -0.8996 1.0179
C 1.8083 -0.8838 0.0054
C 0.1063 -0.3627 1.6194
H 3.1216 -0.6561 3.1205
H 1.5207 -0.1640 4.7527
C -1.4935 1.0223 -3.7292
H -2.4306 -0.5363 -2.5984
N -1.8568 2.0302 -2.7383
H 3.7855 -1.1202 0.7866
H -1.5970 -0.5444 -0.3797
H -0.9327 -0.1564 1.8415
C 1.0481 -0.3733 2.6535
H -1.3230 -1.1100 -3.8501
H -0.5242 1.2066 -4.2098
H -0.6722 0.3497 5.5846
H -1.8518 2.9536 -3.1492
SMILES: C=Cc1cccc(/C=C/CCN)c1

28
C12H15N
H -4.1128 0.7332 -0.5548
N -2.5898 -0.5812 -1.3026
H -3.2223 -1.1213 -1.8768
H -2.9301 1.2702 1.5049
H -1.6094 0.1800 1.0956
H -2.3790 2.7758 -0.3735
H -3.7881 -0.7190 0.3867
C -0.4087 2.1411 -0.3595
C 2.9209 -0.3806 0.5604
H 3.9557 1.4505 0.9598
H 0.5594 -2.7389 -0.2926
C -1.7069 1.9804 -0.0647
H 2.0236 2.8843 0.4095
H 2.2400 -4.4072 0.1200
C -3.3166 0.0621 -0.2094
C 2.4759 -3.3611 0.2446
C 3.0235 0.9995 0.6492
C 1.9346 1.8079 0.3407
C 0.7173 1.2426 -0.0460
C 1.7211 -0.9714 0.1511
H -2.1826 0.1263 -1.9031
H 3.7767 -0.9953 0.8018
H -0.1255 3.0685 -0.8461
C -2.3551 0.8514 0.6749
H -0.2863 -0.6055 -0.4947
H 3.4821 -3.1187 0.5558
C 0.6331 -0.1492 -0.1501
C 1.5493 -2.4246 0.0189
SMILES: C=Cc1cccc(/C=C\CCN)c1

23
C11H11Cl
C 2.0080 0.6029 0.9421
H 1.1775 -2.3943 2.2826
H 0.0363 3.3627 -2.0366
H -0.5996 -0.3164 -1.0080
C 1.0207 0.6958 -0.0470
C 2.0584 -0.5023 1.7780
H -2.0811 3.1187 -0.8433
H -1.5631 1.5912 -0.0998
H -2.5331 -3.4583 -0.3012
H -0.5903 -3.4496 1.1163
C -0.8041 -2.5787 0.5070
C 0.1516 -1.4711 0.6412
C -1.8905 -2.5913 -0.2719
C 0.1167 -0.3537 -0.1988
C -0.0999 2.5216 -1.3692
H 2.8198 -0.5665 2.5427
Cl -2.3588 1.3100 -2.2968
C 0.9880 1.8769 -0.9240
C -1.5033 2.2112 -0.9878
H 2.7285 1.4026 1.0522
H 1.9549 2.2695 -1.2184
H -2.1707 -1.7493 -0.8902
C 1.1341 -1.5314 1.6310
SMILES: C=Cc1cccc(/C=C\CCl)c1

30
C13H15NO
N -0.5780 -0.3746 -2.0594
C 1.8380 -0.1499 -2.0378
C -1.0526 2.1968 1.2206
C 0.6097 -1.0132 -1.9160
H -2.3111 -1.3360 -2.7206
C 0.1087 2.4939 1.9183
H 1.3193 -2.3574 0.6021
C -2.7937 -0.1866 -1.0050
H -1.7982 2.9635 1.0549
H -1.5900 -1.9676 -1.2611
H 2.6057 -0.5296 2.7092
H 1.6185 0.8575 -2.3845
H 2.5371 -0.6280 -2.7188
H 0.2748 3.4942 2.2925
C -0.3246 -0.0851 0.9737
H 2.7852 -2.6823 1.6727
O 0.6802 -2.2101 -1.6792
H -0.5795 0.6270 -2.1302
C 1.0513 1.4997 2.1488
H -3.3817 1.2233 0.3819
H 1.9525 1.7260 2.7034
C -1.8340 -1.0417 -1.7847
C -2.5406 0.6429 0.0184
H -3.8214 -0.2363 -1.3429
H 2.3062 -0.0961 -1.0554
C 0.8486 0.1980 1.6813
C 1.9840 -2.0175 1.3844
C 1.8718 -0.8184 1.9649
H -0.5106 -1.0981 0.6427
C -1.2756 0.9057 0.7256
SMILES: C=Cc1cccc(/C=C\CNC(C)=O)c1